**Isomers of C15H22BNO6S, calculated (gas phase, 298.15 K, machine-learned potential, ±1.4 kJ/mol)**

isomer: ΔH relative to the lowest isomer listed (kJ/mol)
O=C(O[C@H]1CC[C@H](COB(O)O)NC1)[C@@H]1COCCc2cscc21: 0
O=C(O[C@H]1CC[C@@H](COB(O)O)NC1)[C@H]1COCCc2cscc21: 7
O=C(O[C@H]1CC[C@@H](COB(O)O)NC1)[C@@H]1COCCc2cscc21: 26
O=C(O[C@H]1CC[C@H](COB(O)O)NC1)[C@H]1COCCc2cscc21: 27